Conformers of CN[C@H]1NCc2cc([P@](C)CC(C)C)cc([C@@H](N)Br)c2O1 (computed, gas phase, atoms numbered as in the SMILES, hydrogens last, ±0.4 kJ/mol)

conformer: shape | ΔE (kJ/mol)
1: C1-N2-C3-N4 178°; C7-C8-P9-C10 -135°; C8-P9-C11-C12 177°; P9-C11-C12-C13 64°; C15-C16-C17-N18 130° | 0.00
2: C1-N2-C3-N4 175°; C7-C8-P9-C10 -164°; C8-P9-C11-C12 176°; P9-C11-C12-C13 63°; C15-C16-C17-N18 134° | 3.65
3: C1-N2-C3-N4 -55°; C7-C8-P9-C10 -125°; C8-P9-C11-C12 -66°; P9-C11-C12-C13 173°; C15-C16-C17-N18 132° | 4.17
4: C1-N2-C3-N4 174°; C7-C8-P9-C10 179°; C8-P9-C11-C12 -159°; P9-C11-C12-C13 67°; C15-C16-C17-N18 137° | 8.36
5: C1-N2-C3-N4 77°; C7-C8-P9-C10 -128°; C8-P9-C11-C12 -85°; P9-C11-C12-C13 -64°; C15-C16-C17-N18 -22° | 10.38